Proton affinities, calculated (isolated molecules, 298.15 K, ±0.02 eV)

**NC(=O)C1CC(=O)N(Cc2ccccc2)C1**

| ion formed | atom | proton affinity (eV) |
| --- | --- | --- |
| NC(=O)C1CC(=[OH+])N(Cc2ccccc2)C1 | O | 9.655 |
| NC(=[OH+])C1CC(=O)N(Cc2ccccc2)C1 | O | 9.237 |

**NC(=O)C1CC(=O)N(Cl)C1**

| ion formed | atom | proton affinity (eV) |
| --- | --- | --- |
| NC(=O)C1CC(=[OH+])N(Cl)C1 | O | 9.118 |
| NC(=[OH+])C1CC(=O)N(Cl)C1 | O | 8.921 |

**NC(=O)C1CC(=O)N(S)C1**

| ion formed | atom | proton affinity (eV) |
| --- | --- | --- |
| NC(=O)C1CC(=[OH+])N(S)C1 | O | 9.341 |
| NC(=[OH+])C1CC(=O)N(S)C1 | O | 8.973 |

**NC(=O)C1CC(=O)N(c2ccccc2)C1**

| ion formed | atom | proton affinity (eV) |
| --- | --- | --- |
| NC(=O)C1CC(=[OH+])N(c2ccccc2)C1 | O | 9.580 |
| NC(=[OH+])C1CC(=O)N(c2ccccc2)C1 | O | 9.085 |

**NC(=O)N1CC(C(F)(F)F)CC1=O**

| ion formed | atom | proton affinity (eV) |
| --- | --- | --- |
| NC(=[OH+])N1CC(C(F)(F)F)CC1=O | O | 9.014 |
| NC(=O)N1CC(C(F)(F)F)CC1=[OH+] | O | 8.916 |

**NC(=O)N1CC(C2CC2)CC1=O**

| ion formed | atom | proton affinity (eV) |
| --- | --- | --- |
| NC(=[OH+])N1CC(C2CC2)CC1=O | O | 9.315 |
| NC(=O)N1CC(C2CC2)CC1=[OH+] | O | 9.252 |